Calculated proton affinities (isolated molecules, 298.15 K, machine-learned potential, ±2 kJ/mol)

c1ccc(CCOCc2ccccc2)cc1

ion formed	atom	proton affinity (kJ/mol)
c1ccc(CC[OH+]Cc2ccccc2)cc1	O	867.5

C=CCCOCOC

ion formed	atom	proton affinity (kJ/mol)
C=CCCOC[OH+]C	O	843.5
C=CCC[OH+]COC	O	829.9